**Computed tautomers (gas phase, 298.15 K, ±1.5 kJ/mol)**

tautomer A: tautomer B, ΔH (A to B) (kJ/mol), ΔG (A to B) (kJ/mol), B at equilibrium (%)
O=CC1=NC(=O)CS1: O=Cc1nc(O)cs1, -19, -16, >99
C=C(O)SCC(=O)O: CC(=O)SCC(=O)O, -74, -75, >99
C=C(O)SC=C(O)O: CC(=O)SCC(=O)O, -165, -165, >99
CC(=O)SC=C(O)O: CC(=O)SCC(=O)O, -78, -79, >99